Conformers, computed (isolated molecules, atoms numbered as in the SMILES, hydrogens last, ±0.1 kcal/mol):

NN[C@H](N)NCc1c[nH]cn1

conformer: shape | energy above the lowest (kcal/mol)
- 1: H12-N1-N2-C3 -162°; N1-N2-C3-N4 63°; N2-C3-N4-H16 -52°; N2-C3-N5-C6 -72°; C3-N5-C6-C7 90°; hydrogen bond N2-H···N11 2.17 Å | 0.00
- 2: H12-N1-N2-C3 38°; N1-N2-C3-N4 -166°; N2-C3-N4-H16 175°; N2-C3-N5-C6 -175°; C3-N5-C6-C7 -171° | 1.19
- 3: H12-N1-N2-C3 -26°; N1-N2-C3-N4 50°; N2-C3-N4-H16 70°; N2-C3-N5-C6 -57°; C3-N5-C6-C7 -179°; hydrogen bond N1-H···N4 2.29 Å | 2.10
- 4: H12-N1-N2-C3 27°; N1-N2-C3-N4 -63°; N2-C3-N4-H16 -60°; N2-C3-N5-C6 -164°; C3-N5-C6-C7 -79°; hydrogen bond N1-H···N4 2.25 Å; hydrogen bond N4-H···N11 2.16 Å | 2.15
- 5: H12-N1-N2-C3 43°; N1-N2-C3-N4 55°; N2-C3-N4-H16 -50°; N2-C3-N5-C6 -66°; C3-N5-C6-C7 -168°; hydrogen bond N1-H···N5 2.24 Å | 2.70

CC(=O)CSCC#N

- 1: C1-C2-C4-S5 -90°; C2-C4-S5-C6 -70°; C4-S5-C6-C7 -65° | 0.00
- 2: C1-C2-C4-S5 171°; C2-C4-S5-C6 -56°; C4-S5-C6-C7 -46° | 0.24
- 3: C1-C2-C4-S5 173°; C2-C4-S5-C6 63°; C4-S5-C6-C7 51° | 0.27
- 4: C1-C2-C4-S5 -85°; C2-C4-S5-C6 -69°; C4-S5-C6-C7 176° | 1.52

CC[C@H]1CO[C@H](OC)C[C@H]1O[C@@H](c1ccc([N+](=O)[O-])[nH]1)S(C)(=O)=O

- 1: C1-C2-C3-C4 78°; O5-C6-O7-C8 63°; C9-C10-O11-C12 -150°; C10-O11-C12-C13 122°; O11-C12-C13-C14 -180°; C2 on C3 axial; O7 on C6 axial; O11 on C10 equatorial | 0.00
- 2: C1-C2-C3-C4 67°; O5-C6-O7-C8 66°; C9-C10-O11-C12 -79°; C10-O11-C12-C13 144°; O11-C12-C13-C14 -114°; C2 on C3 equatorial; O7 on C6 equatorial; O11 on C10 axial; hydrogen bond N20-H···O23 2.25 Å | 1.82
- 3: C1-C2-C3-C4 68°; O5-C6-O7-C8 70°; C9-C10-O11-C12 -61°; C10-O11-C12-C13 102°; O11-C12-C13-C14 -120°; C2 on C3 equatorial; O7 on C6 equatorial; O11 on C10 axial | 1.91
- 4: C1-C2-C3-C4 179°; O5-C6-O7-C8 64°; C9-C10-O11-C12 -57°; C10-O11-C12-C13 175°; O11-C12-C13-C14 -125°; C2 on C3 equatorial; O7 on C6 equatorial; O11 on C10 axial | 2.35

CC[C@H]1CO[C@H](OC)C[C@@H]1O[C@H](c1ccc([N+](=O)[O-])[nH]1)S(C)(=O)=O

- 1: C1-C2-C3-C4 65°; O5-C6-O7-C8 63°; C9-C10-O11-C12 83°; C10-O11-C12-C13 -145°; O11-C12-C13-C14 15°; C2 on C3 axial; O7 on C6 axial; O11 on C10 axial; hydrogen bond N20-H···O24 2.17 Å | 0.00
- 2: C1-C2-C3-C4 180°; O5-C6-O7-C8 65°; C9-C10-O11-C12 91°; C10-O11-C12-C13 -90°; O11-C12-C13-C14 163°; C2 on C3 axial; O7 on C6 axial; O11 on C10 axial; hydrogen bond N20-H···O7 1.86 Å | 0.23
- 3: C1-C2-C3-C4 71°; O5-C6-O7-C8 62°; C9-C10-O11-C12 101°; C10-O11-C12-C13 -130°; O11-C12-C13-C14 178°; C2 on C3 axial; O7 on C6 axial; O11 on C10 axial; hydrogen bond N20-H···O7 2.00 Å | 1.54
- 4: C1-C2-C3-C4 163°; O5-C6-O7-C8 69°; C9-C10-O11-C12 89°; C10-O11-C12-C13 -144°; O11-C12-C13-C14 -158°; hydrogen bond N20-H···O7 2.01 Å | 1.96
- 5: C1-C2-C3-C4 75°; O5-C6-O7-C8 66°; C9-C10-O11-C12 149°; C10-O11-C12-C13 -123°; O11-C12-C13-C14 180° | 5.55